Computed acidities (gas phase, 298.15 K, ±0.5 kcal/mol)

CC(=O)c1csc(O)n1

ion formed: atom, deprotonation enthalpy (kcal/mol)
- CC(=O)c1csc([O-])n1: O, 324.0
- [CH2-]C(=O)c1csc(O)n1: C, 360.7

CC(=O)c1cscn1

- [CH2-]C(=O)c1cscn1: C, 361.5

CC(=O)c1nc(F)cs1

- [CH2-]C(=O)c1nc(F)cs1: C, 351.5

CC(=O)c1nc(N)cs1

- [CH2-]C(=O)c1nc(N)cs1: C, 357.6
- CC(=O)c1nc([NH-])cs1: N, 358.4

CC(=O)c1nc(O)cs1

- CC(=O)c1nc([O-])cs1: O, 338.7
- [CH2-]C(=O)c1nc(O)cs1: C, 354.3

CC(=O)c1nc(S)cs1

- CC(=O)c1nc([S-])cs1: S, 331.8
- [CH2-]C(=O)c1nc(S)cs1: C, 352.7